## Reaction thermochemistry, calculated (isolated molecules, 298.15 K, ±0.7 kcal/mol)

reaction: ΔH (kcal/mol) | ΔG (kcal/mol)
NC(=O)c1nc(N)cc([N+](=O)[O-])n1 + water (O) → NC(=O)c1nccc(N)n1 + nitric acid (O[N+](=O)[O-]): 27.5 | 26.3
ammonia (N) + Nc1ccnc(C(=O)O)n1 → NC(=O)c1nccc(N)n1 + water (O): -3.0 | -3.4
NCc1cc(Cl)nc(-c2ccccc2)n1 + hydrogen chloride (Cl) → NCc1ccnc(-c2ccccc2)n1 + chlorine (ClCl): 31.4 | 30.9
NCc1nc(Br)ncc1[N+](=O)[O-] + water (O) → NCc1ccnc(Br)n1 + nitric acid (O[N+](=O)[O-]): 23.3 | 21.5